**Calculated electron affinities of radicals (isolated molecules, 298.15 K, from a machine-learned potential, ±2 kJ/mol)**

{"radical": "[O]CC=CC(=O)C[N+](=O)[O-]", "anion": "O=C(C=CC[O-])C[N+](=O)[O-]", "electron_affinity_kj_per_mol": 273}
{"radical": "[S]c1nnco1", "anion": "[S-]c1nnco1", "electron_affinity_kj_per_mol": 306}
{"radical": "[C]#CCSc1snc(Br)c1F", "anion": "[C-]#CCSc1snc(Br)c1F", "electron_affinity_kj_per_mol": 364}